Deprotonation enthalpies, computed (gas phase, 298.15 K, machine-learned potential, ±2 kJ/mol):

**C1CN1**

ion formed,atom,deprotonation enthalpy (kJ/mol)
C1C[N-]1,N,1636.8

**CC(=O)OC(CC#N)N(C)C**

ion formed,atom,deprotonation enthalpy (kJ/mol)
[CH2-]C(=O)OC(CC#N)N(C)C,C,1506.2

**CC#Cc1cccc(NC(C)=O)c1**

ion formed,atom,deprotonation enthalpy (kJ/mol)
CC#Cc1cccc([N-]C(C)=O)c1,N,1450.9
[CH2-]C(=O)Nc1cccc(C#CC)c1,C,1531.0

**CC(C)(Cl)CCN**

ion formed,atom,deprotonation enthalpy (kJ/mol)
CC(C)(Cl)CC[NH-],N,1619.4